**Enthalpies of homolysis, calculated (isolated molecules, 298.15 K, from a machine-learned potential, ±2 kJ/mol)**

C=CCOC=CCN

bond	radicals formed	enthalpy of homolysis (kJ/mol)
C-C	[CH]=C + [CH2]OC=CCN	412
C-O	[CH2]C=C + NCC=C[O]	200
C-O	C=CC[O] + [CH]=CCN	421
C-C	[CH]=COCC=C + [CH2]N	395
C-N	[CH2]C=COCC=C + [NH2]	293
C-H	[CH]=CCOC=CCN + [H]	466
C-H	C=[C]COC=CCN + [H]	458
C-H	C=C[CH]OC=CCN + [H]	345
C-H	C=CCO[C]=CCN + [H]	457
C-H	C=CCOC=[C]CN + [H]	461
C-H	C=CCOC=C[CH]N + [H]	334
N-H	C=CCOC=CC[NH] + [H]	421

NNc1sc(F)nc1F

bond	radicals formed	enthalpy of homolysis (kJ/mol)
N-N	[NH2] + [NH]c1sc(F)nc1F	185
C-N	[NH]N + Fc1[c]sc(F)n1	363
C-F	NNc1s[c]nc1F + [F]	512
C-F	NNc1[c]nc(F)s1 + [F]	529
N-H	[NH]Nc1sc(F)nc1F + [H]	337
N-H	N[N]c1sc(F)nc1F + [H]	294

CC(=O)Nc1nccc(C(C)=O)n1

bond	radicals formed	enthalpy of homolysis (kJ/mol)
C-C	[CH3] + CC(=O)c1ccnc(N[C]=O)n1	370
C-N	C[C]=O + CC(=O)c1ccnc([NH])n1	383
C-N	CC([NH])=O + CC(=O)c1ccn[c]n1	472
C-C	CC(=O)Nc1n[c]ccn1 + C[C]=O	386
C-C	CC(=O)Nc1nccc([C]=O)n1 + [CH3]	374
C-H	[CH2]C(=O)Nc1nccc(C(C)=O)n1 + [H]	410
N-H	CC(=O)[N]c1nccc(C(C)=O)n1 + [H]	447
C-H	CC(=O)Nc1n[c]cc(C(C)=O)n1 + [H]	449
C-H	CC(=O)Nc1nc[c]c(C(C)=O)n1 + [H]	492
C-H	[CH2]C(=O)c1ccnc(NC(C)=O)n1 + [H]	400